**Computed effects of one substituent (isolated molecules, 298.15 K, machine-learned potential, ±0.6 kcal/mol)**

Bond dissociation enthalpy

{"substituent": "cyclopropyl", "molecule": "CC(=O)NCNc1cccc(C2CC2)c1", "product": "CC(=O)NC[NH] + [c]1cccc(C2CC2)c1", "bond_dissociation_enthalpy_kcal_per_mol": 101.3}
{"substituent": "phenyl", "molecule": "CC(=O)NCNc1cccc(-c2ccccc2)c1", "product": "CC(=O)NC[NH] + [c]1cccc(-c2ccccc2)c1", "bond_dissociation_enthalpy_kcal_per_mol": 101.4}
{"substituent": "hydroxy", "molecule": "CC(=O)NCNc1cccc(O)c1", "product": "CC(=O)NC[NH] + Oc1c[c]ccc1", "bond_dissociation_enthalpy_kcal_per_mol": 102.1}
{"substituent": "tert-butyl", "molecule": "CC(=O)NCNc1cccc(C(C)(C)C)c1", "product": "CC(=O)NC[NH] + CC(C)(C)c1c[c]ccc1", "bond_dissociation_enthalpy_kcal_per_mol": 102.1}
{"substituent": "methyl", "molecule": "CC(=O)NCNc1cccc(C)c1", "product": "CC(=O)NC[NH] + Cc1c[c]ccc1", "bond_dissociation_enthalpy_kcal_per_mol": 102.1}
{"substituent": "H", "molecule": "CC(=O)NCNc1ccccc1", "product": "CC(=O)NC[NH] + [c]1ccccc1", "bond_dissociation_enthalpy_kcal_per_mol": 102.2}
{"substituent": "ethyl", "molecule": "CCc1cccc(NCNC(C)=O)c1", "product": "CCc1c[c]ccc1 + CC(=O)NC[NH]", "bond_dissociation_enthalpy_kcal_per_mol": 102.2}
{"substituent": "isopropyl", "molecule": "CC(=O)NCNc1cccc(C(C)C)c1", "product": "CC(=O)NC[NH] + CC(C)c1c[c]ccc1", "bond_dissociation_enthalpy_kcal_per_mol": 102.2}
{"substituent": "aminomethyl", "molecule": "CC(=O)NCNc1cccc(CN)c1", "product": "CC(=O)NC[NH] + NCc1c[c]ccc1", "bond_dissociation_enthalpy_kcal_per_mol": 102.3}
{"substituent": "dimethylamino", "molecule": "CC(=O)NCNc1cccc(N(C)C)c1", "product": "CC(=O)NC[NH] + CN(C)c1c[c]ccc1", "bond_dissociation_enthalpy_kcal_per_mol": 102.3}
{"substituent": "acetamido", "molecule": "CC(=O)NCNc1cccc(NC(C)=O)c1", "product": "CC(=O)NC[NH] + CC(=O)Nc1c[c]ccc1", "bond_dissociation_enthalpy_kcal_per_mol": 102.3}
{"substituent": "acetyl", "molecule": "CC(=O)NCNc1cccc(C(C)=O)c1", "product": "CC(=O)NC[NH] + CC(=O)c1c[c]ccc1", "bond_dissociation_enthalpy_kcal_per_mol": 102.4}
{"substituent": "amino", "molecule": "CC(=O)NCNc1cccc(N)c1", "product": "CC(=O)NC[NH] + Nc1c[c]ccc1", "bond_dissociation_enthalpy_kcal_per_mol": 102.5}
{"substituent": "ethynyl", "molecule": "C#Cc1cccc(NCNC(C)=O)c1", "product": "C#Cc1c[c]ccc1 + CC(=O)NC[NH]", "bond_dissociation_enthalpy_kcal_per_mol": 102.5}
{"substituent": "vinyl", "molecule": "C=Cc1cccc(NCNC(C)=O)c1", "product": "C=Cc1c[c]ccc1 + CC(=O)NC[NH]", "bond_dissociation_enthalpy_kcal_per_mol": 102.5}
{"substituent": "methoxy", "molecule": "COc1cccc(NCNC(C)=O)c1", "product": "COc1c[c]ccc1 + CC(=O)NC[NH]", "bond_dissociation_enthalpy_kcal_per_mol": 102.6}
{"substituent": "chloro", "molecule": "CC(=O)NCNc1cccc(Cl)c1", "product": "CC(=O)NC[NH] + Clc1c[c]ccc1", "bond_dissociation_enthalpy_kcal_per_mol": 102.7}
{"substituent": "methylthio", "molecule": "CSc1cccc(NCNC(C)=O)c1", "product": "CSc1c[c]ccc1 + CC(=O)NC[NH]", "bond_dissociation_enthalpy_kcal_per_mol": 102.7}
{"substituent": "mercapto", "molecule": "CC(=O)NCNc1cccc(S)c1", "product": "CC(=O)NC[NH] + Sc1c[c]ccc1", "bond_dissociation_enthalpy_kcal_per_mol": 102.8}
{"substituent": "hydroxymethyl", "molecule": "CC(=O)NCNc1cccc(CO)c1", "product": "CC(=O)NC[NH] + OCc1c[c]ccc1", "bond_dissociation_enthalpy_kcal_per_mol": 102.8}
{"substituent": "bromo", "molecule": "CC(=O)NCNc1cccc(Br)c1", "product": "CC(=O)NC[NH] + Brc1c[c]ccc1", "bond_dissociation_enthalpy_kcal_per_mol": 102.9}
{"substituent": "methoxycarbonyl", "molecule": "COC(=O)c1cccc(NCNC(C)=O)c1", "product": "COC(=O)c1c[c]ccc1 + CC(=O)NC[NH]", "bond_dissociation_enthalpy_kcal_per_mol": 103.0}
{"substituent": "fluoro", "molecule": "CC(=O)NCNc1cccc(F)c1", "product": "CC(=O)NC[NH] + Fc1c[c]ccc1", "bond_dissociation_enthalpy_kcal_per_mol": 103.0}
{"substituent": "carboxy", "molecule": "CC(=O)NCNc1cccc(C(=O)O)c1", "product": "CC(=O)NC[NH] + O=C(O)c1c[c]ccc1", "bond_dissociation_enthalpy_kcal_per_mol": 103.1}
{"substituent": "cyano", "molecule": "CC(=O)NCNc1cccc(C#N)c1", "product": "CC(=O)NC[NH] + N#Cc1c[c]ccc1", "bond_dissociation_enthalpy_kcal_per_mol": 103.2}
{"substituent": "nitro", "molecule": "CC(=O)NCNc1cccc([N+](=O)[O-])c1", "product": "CC(=O)NC[NH] + O=[N+]([O-])c1c[c]ccc1", "bond_dissociation_enthalpy_kcal_per_mol": 103.3}
{"substituent": "trifluoromethyl", "molecule": "CC(=O)NCNc1cccc(C(F)(F)F)c1", "product": "CC(=O)NC[NH] + FC(F)(F)c1c[c]ccc1", "bond_dissociation_enthalpy_kcal_per_mol": 103.7}
{"substituent": "formyl", "molecule": "CC(=O)NCNc1cccc(C=O)c1", "product": "CC(=O)NC[NH] + O=Cc1c[c]ccc1", "bond_dissociation_enthalpy_kcal_per_mol": 103.9}
{"substituent": "carbamoyl", "molecule": "CC(=O)NCNc1cccc(C(N)=O)c1", "product": "CC(=O)NC[NH] + NC(=O)c1c[c]ccc1", "bond_dissociation_enthalpy_kcal_per_mol": 104.3}
{"substituent": "methylsulfonyl", "molecule": "CC(=O)NCNc1cccc(S(C)(=O)=O)c1", "product": "CC(=O)NC[NH] + CS(=O)(=O)c1c[c]ccc1", "bond_dissociation_enthalpy_kcal_per_mol": 104.7}
{"substituent": "acetoxy", "molecule": "CC(=O)NCNc1cccc(OC(C)=O)c1", "product": "CC(=O)NC[NH] + CC(=O)Oc1c[c]ccc1", "bond_dissociation_enthalpy_kcal_per_mol": 104.9}

{"substituent": "vinyl", "molecule": "C=CCOc1cccc(CN)c1", "product": "[CH2]C=C + NCc1cccc([O])c1", "bond_dissociation_enthalpy_kcal_per_mol": 50.8}
{"substituent": "ethynyl", "molecule": "C#CCOc1cccc(CN)c1", "product": "C#C[CH2] + NCc1cccc([O])c1", "bond_dissociation_enthalpy_kcal_per_mol": 52.0}
{"substituent": "phenyl", "molecule": "NCc1cccc(OCc2ccccc2)c1", "product": "NCc1cccc([O])c1 + [CH2]c1ccccc1", "bond_dissociation_enthalpy_kcal_per_mol": 54.1}
{"substituent": "cyano", "molecule": "N#CCOc1cccc(CN)c1", "product": "[CH2]C#N + NCc1cccc([O])c1", "bond_dissociation_enthalpy_kcal_per_mol": 54.8}
{"substituent": "formyl", "molecule": "NCc1cccc(OCC=O)c1", "product": "NCc1cccc([O])c1 + [CH2]C=O", "bond_dissociation_enthalpy_kcal_per_mol": 56.7}
{"substituent": "methylthio", "molecule": "CSCOc1cccc(CN)c1", "product": "[CH2]SC + NCc1cccc([O])c1", "bond_dissociation_enthalpy_kcal_per_mol": 58.8}
{"substituent": "carboxy", "molecule": "NCc1cccc(OCC(=O)O)c1", "product": "NCc1cccc([O])c1 + [CH2]C(=O)O", "bond_dissociation_enthalpy_kcal_per_mol": 59.0}
{"substituent": "acetyl", "molecule": "CC(=O)COc1cccc(CN)c1", "product": "[CH2]C(C)=O + NCc1cccc([O])c1", "bond_dissociation_enthalpy_kcal_per_mol": 59.3}
{"substituent": "methoxycarbonyl", "molecule": "COC(=O)COc1cccc(CN)c1", "product": "[CH2]C(=O)OC + NCc1cccc([O])c1", "bond_dissociation_enthalpy_kcal_per_mol": 59.3}
{"substituent": "mercapto", "molecule": "NCc1cccc(OCS)c1", "product": "NCc1cccc([O])c1 + [CH2]S", "bond_dissociation_enthalpy_kcal_per_mol": 59.5}
{"substituent": "dimethylamino", "molecule": "CN(C)COc1cccc(CN)c1", "product": "[CH2]N(C)C + NCc1cccc([O])c1", "bond_dissociation_enthalpy_kcal_per_mol": 62.5}
{"substituent": "carbamoyl", "molecule": "NCc1cccc(OCC(N)=O)c1", "product": "NCc1cccc([O])c1 + [CH2]C(N)=O", "bond_dissociation_enthalpy_kcal_per_mol": 63.4}
{"substituent": "acetamido", "molecule": "CC(=O)NCOc1cccc(CN)c1", "product": "[CH2]NC(C)=O + NCc1cccc([O])c1", "bond_dissociation_enthalpy_kcal_per_mol": 63.9}
{"substituent": "cyclopropyl", "molecule": "NCc1cccc(OCC2CC2)c1", "product": "NCc1cccc([O])c1 + [CH2]C1CC1", "bond_dissociation_enthalpy_kcal_per_mol": 64.1}
{"substituent": "H", "molecule": "COc1cccc(CN)c1", "product": "[CH3] + NCc1cccc([O])c1", "bond_dissociation_enthalpy_kcal_per_mol": 64.6}
{"substituent": "amino", "molecule": "NCOc1cccc(CN)c1", "product": "[CH2]N + NCc1cccc([O])c1", "bond_dissociation_enthalpy_kcal_per_mol": 64.8}
{"substituent": "trifluoromethyl", "molecule": "NCc1cccc(OCC(F)(F)F)c1", "product": "NCc1cccc([O])c1 + [CH2]C(F)(F)F", "bond_dissociation_enthalpy_kcal_per_mol": 64.9}
{"substituent": "chloro", "molecule": "NCc1cccc(OCCl)c1", "product": "NCc1cccc([O])c1 + [CH2]Cl", "bond_dissociation_enthalpy_kcal_per_mol": 65.0}
{"substituent": "methylsulfonyl", "molecule": "CS(=O)(=O)COc1cccc(CN)c1", "product": "[CH2]S(C)(=O)=O + NCc1cccc([O])c1", "bond_dissociation_enthalpy_kcal_per_mol": 65.6}
{"substituent": "nitro", "molecule": "NCc1cccc(OC[N+](=O)[O-])c1", "product": "NCc1cccc([O])c1 + [CH2][N+](=O)[O-]", "bond_dissociation_enthalpy_kcal_per_mol": 65.7}
{"substituent": "bromo", "molecule": "NCc1cccc(OCBr)c1", "product": "NCc1cccc([O])c1 + [CH2]Br", "bond_dissociation_enthalpy_kcal_per_mol": 66.0}
{"substituent": "methyl", "molecule": "CCOc1cccc(CN)c1", "product": "[CH2]C + NCc1cccc([O])c1", "bond_dissociation_enthalpy_kcal_per_mol": 66.8}
{"substituent": "ethyl", "molecule": "CCCOc1cccc(CN)c1", "product": "[CH2]CC + NCc1cccc([O])c1", "bond_dissociation_enthalpy_kcal_per_mol": 67.0}
{"substituent": "isopropyl", "molecule": "CC(C)COc1cccc(CN)c1", "product": "[CH2]C(C)C + NCc1cccc([O])c1", "bond_dissociation_enthalpy_kcal_per_mol": 67.6}
{"substituent": "aminomethyl", "molecule": "NCCOc1cccc(CN)c1", "product": "[CH2]CN + NCc1cccc([O])c1", "bond_dissociation_enthalpy_kcal_per_mol": 67.6}
{"substituent": "benzyl", "molecule": "NCc1cccc(OCCc2ccccc2)c1", "product": "NCc1cccc([O])c1 + [CH2]Cc1ccccc1", "bond_dissociation_enthalpy_kcal_per_mol": 67.8}
{"substituent": "hydroxymethyl", "molecule": "NCc1cccc(OCCO)c1", "product": "NCc1cccc([O])c1 + [CH2]CO", "bond_dissociation_enthalpy_kcal_per_mol": 68.2}
{"substituent": "tert-butyl", "molecule": "CC(C)(C)COc1cccc(CN)c1", "product": "[CH2]C(C)(C)C + NCc1cccc([O])c1", "bond_dissociation_enthalpy_kcal_per_mol": 68.3}
{"substituent": "acetoxy", "molecule": "CC(=O)OCOc1cccc(CN)c1", "product": "[CH2]OC(C)=O + NCc1cccc([O])c1", "bond_dissociation_enthalpy_kcal_per_mol": 68.3}
{"substituent": "methoxy", "molecule": "COCOc1cccc(CN)c1", "product": "[CH2]OC + NCc1cccc([O])c1", "bond_dissociation_enthalpy_kcal_per_mol": 68.7}
{"substituent": "hydroxy", "molecule": "NCc1cccc(OCO)c1", "product": "NCc1cccc([O])c1 + [CH2]O", "bond_dissociation_enthalpy_kcal_per_mol": 69.1}
{"substituent": "fluoro", "molecule": "NCc1cccc(OCF)c1", "product": "NCc1cccc([O])c1 + [CH2]F", "bond_dissociation_enthalpy_kcal_per_mol": 73.0}

Deprotonation enthalpy

{"substituent": "carboxy", "molecule": "O=C(O)CC(=O)Cc1ccc(C(F)(F)F)cc1", "product": "O=C(O)CC(=O)[CH-]c1ccc(C(F)(F)F)cc1", "deprotonation_enthalpy_kcal_per_mol": 320.7}
{"substituent": "cyano", "molecule": "N#CCC(=O)Cc1ccc(C(F)(F)F)cc1", "product": "N#CCC(=O)[CH-]c1ccc(C(F)(F)F)cc1", "deprotonation_enthalpy_kcal_per_mol": 329.0}
{"substituent": "cyanomethyl", "molecule": "N#CCCC(=O)Cc1ccc(C(F)(F)F)cc1", "product": "N#CCCC(=O)[CH-]c1ccc(C(F)(F)F)cc1", "deprotonation_enthalpy_kcal_per_mol": 330.4}
{"substituent": "2-hydroxyethyl", "molecule": "O=C(CCCO)Cc1ccc(C(F)(F)F)cc1", "product": "O=C([CH-]c1ccc(C(F)(F)F)cc1)CCCO", "deprotonation_enthalpy_kcal_per_mol": 331.8}
{"substituent": "hydroxy", "molecule": "O=C(CO)Cc1ccc(C(F)(F)F)cc1", "product": "O=C([CH-]c1ccc(C(F)(F)F)cc1)CO", "deprotonation_enthalpy_kcal_per_mol": 332.3}
{"substituent": "methoxymethyl", "molecule": "COCCC(=O)Cc1ccc(C(F)(F)F)cc1", "product": "COCCC(=O)[CH-]c1ccc(C(F)(F)F)cc1", "deprotonation_enthalpy_kcal_per_mol": 338.4}
{"substituent": "isopropyl", "molecule": "CC(C)CC(=O)Cc1ccc(C(F)(F)F)cc1", "product": "CC(C)CC(=O)[CH-]c1ccc(C(F)(F)F)cc1", "deprotonation_enthalpy_kcal_per_mol": 339.2}
{"substituent": "H", "molecule": "CC(=O)Cc1ccc(C(F)(F)F)cc1", "product": "CC(=O)[CH-]c1ccc(C(F)(F)F)cc1", "deprotonation_enthalpy_kcal_per_mol": 340.2}